Relaxed molecules, computed positions (Å). Atoms in the order of the SMILES, hydrogens last

## FC(F)(F)c1ccc(-c2ccccc2)cc1

Bonds of each atom but hydrogen, with their lengths:
F1: C2 1.342
C2: F1 1.342, F3 1.336, F4 1.337, C5 1.499
F3: C2 1.336
F4: C2 1.337
C5: C2 1.499, C6 1.392, C16 1.389
C6: C5 1.392, C7 1.386, H17 1.080
C7: C6 1.386, C8 1.399, H18 1.080
C8: C7 1.399, C9 1.478, C15 1.396
C9: C8 1.478, C10 1.397, C14 1.397
C10: C9 1.397, C11 1.390, H19 1.081
C11: C10 1.390, C12 1.390, H20 1.080
C12: C11 1.390, C13 1.390, H21 1.080
C13: C12 1.390, C14 1.390, H22 1.080
C14: C9 1.397, C13 1.390, H23 1.081
C15: C8 1.396, C16 1.388, H24 1.081
C16: C5 1.389, C15 1.388, H25 1.080

Aromatic bonds: C5:C6, C5:C16, C6:C7, C7:C8, C8:C15, C9:C10, C9:C14, C10:C11, C11:C12, C12:C13, C13:C14, C15:C16

atom x y z
F1 -0.601 -0.131 4.939
C2 0.133 0.778 4.279
F3 1.369 0.718 4.783
F4 -0.369 1.977 4.593
C5 0.114 0.534 2.800
C6 -0.962 0.993 2.046
C7 -1.009 0.734 0.685
C8 0.014 0.016 0.056
C9 -0.042 -0.257 -1.395
C10 1.113 -0.194 -2.179
C11 1.057 -0.450 -3.544
C12 -0.154 -0.773 -4.146
C13 -1.309 -0.840 -3.376
C14 -1.253 -0.582 -2.011
C15 1.086 -0.434 0.829
C16 1.138 -0.181 2.193
H17 -1.750 1.560 2.520
H18 -1.832 1.114 0.097
H19 2.054 0.077 -1.722
H20 1.957 -0.388 -4.138
H21 -0.197 -0.972 -5.207
H22 -2.253 -1.099 -3.833
H23 -2.151 -0.657 -1.413
H24 1.875 -1.007 0.362
H25 1.970 -0.538 2.782

## C=C[C@@H](CC(=O)O)N/C=C\c1ccncc1

Bonds of each atom but hydrogen, with their lengths:
C1: C2 1.330, H17 1.082, H18 1.079
C2: C1 1.330, C3 1.500, H19 1.085
C3: C2 1.500, C4 1.524, N8 1.463, H20 1.097
C4: C3 1.524, C5 1.504, H21 1.089, H22 1.093
C5: C4 1.504, O6 1.205, O7 1.343
O6: C5 1.205
O7: C5 1.343, H23 0.966
N8: C3 1.463, C9 1.383, H24 1.010
C9: N8 1.383, C10 1.349, H25 1.082
C10: C9 1.349, C11 1.460, H26 1.081
C11: C10 1.460, C12 1.399, C16 1.399
C12: C11 1.399, C13 1.386, H27 1.082
C13: C12 1.386, N14 1.338, H28 1.084
N14: C13 1.338, C15 1.334
C15: N14 1.334, C16 1.390, H29 1.083
C16: C11 1.399, C15 1.390, H30 1.079

Double bonds: C1=C2, C5=O6, C9=C10
Aromatic bonds: C11:C12, C11:C16, C12:C13, C13:N14, N14:C15, C15:C16

C3 [C@@H]: H20, C4, N8 clockwise seen from C2
C9=C10 Z: N8 and C11 on the same side

atom x y z
C1 -0.891 -3.862 1.323
C2 -0.301 -3.107 0.400
C3 0.433 -1.835 0.706
C4 1.912 -2.040 0.399
C5 2.774 -0.850 0.721
O6 2.380 0.244 1.036
O7 4.080 -1.144 0.608
N8 -0.073 -0.736 -0.117
C9 -1.432 -0.480 -0.079
C10 -2.054 0.689 -0.336
C11 -1.437 1.964 -0.688
C12 -2.099 3.160 -0.389
C13 -1.514 4.373 -0.715
N14 -0.328 4.494 -1.323
C15 0.292 3.353 -1.628
C16 -0.207 2.087 -1.343
H17 -0.901 -3.567 2.364
H18 -1.379 -4.789 1.063
H19 -0.311 -3.405 -0.643
H20 0.324 -1.613 1.775
H21 2.297 -2.895 0.953
H22 2.045 -2.266 -0.662
H23 4.562 -0.332 0.810
H24 0.495 0.090 0.008
H25 -2.041 -1.339 0.171
H26 -3.130 0.690 -0.232
H27 -3.061 3.140 0.105
H28 -2.020 5.301 -0.476
H29 1.243 3.452 -2.137
H30 0.343 1.218 -1.670